Enthalpies of isomers of C16H22FN3O2S, computed (gas phase, 298.15 K, ±0.3 kcal/mol):

isomer: enthalpy above the lowest of these (kcal/mol)
- O=C(N[C@@H]1CO[C@@H](F)S1)[C@@H]1CNCN1CCCc1ccccc1: 0.0
- O=C(N[C@@H]1CO[C@H](F)S1)[C@H]1CNCN1CCCc1ccccc1: 1.6
- O=C(N[C@@H]1CO[C@H](F)S1)[C@@H]1CNCN1CCCc1ccccc1: 3.3
- O=C(N[C@@H]1CO[C@@H](F)S1)[C@H]1CNCN1CCCc1ccccc1: 3.4